Distorted molecules, calculated positions (Å) and forces (kcal/mol/Å, ±0.2). Atoms in the order of the SMILES, hydrogens last

O=CC[C@@H](Cc1ccc(Cl)cc1)[C@H]1CO1

Energy above the relaxed shape: 35.9 kcal/mol

{"atoms": ["O", "C", "C", "C", "C", "C", "C", "C", "C", "Cl", "C", "C", "C", "C", "O", "H", "H", "H", "H", "H", "H", "H", "H", "H", "H", "H", "H", "H"],
 "positions": [[3.127, 0.12, -2.38], [2.365, -0.792, -2.168], [0.986, -0.639, -1.588], [0.653, 0.765, -1.103], [-0.852, 0.943, -0.839], [-1.396, 0.048, 0.242], [-1.984, -1.179, -0.065], [-2.453, -2.026, 0.932], [-2.331, -1.638, 2.258], [-2.908, -2.687, 3.51], [-1.759, -0.417, 2.596], [-1.297, 0.417, 1.585], [1.452, 1.095, 0.131], [2.593, 2.002, 0.097], [1.285, 2.841, 0.749], [2.656, -1.827, -2.421], [0.871, -1.377, -0.787], [0.287, -0.958, -2.37], [0.938, 1.478, -1.88], [-1.018, 1.985, -0.566], [-1.392, 0.759, -1.77], [-2.088, -1.478, -1.101], [-2.912, -2.973, 0.689], [-1.682, -0.128, 3.633], [-0.852, 1.369, 1.843], [1.417, 0.352, 0.924], [3.372, 1.914, 0.842], [2.879, 2.435, -0.852]],
 "forces": [[0.3, 1.3, 1.3], [0.0, -1.2, -0.6], [2.4, -2.8, 3.1], [-3.3, 15.2, 5.2], [-3.0, 0.2, -0.1], [-0.1, -1.2, -0.1], [0.4, 0.1, -0.7], [-0.1, 0.0, 0.2], [0.1, 0.2, 0.3], [0.0, 0.2, -0.1], [-0.3, -1.1, -0.4], [0.1, 1.5, 1.1], [12.4, 51.2, 9.4], [-54.5, 32.5, 25.1], [53.5, -105.2, -49.3], [-0.4, -0.1, -0.2], [-0.1, -0.2, -0.3], [-0.5, 1.3, 0.5], [-0.2, -0.5, 0.2], [1.1, -0.4, -0.1], [0.2, -0.7, -0.4], [-0.1, 0.2, 0.3], [-0.1, -0.2, -0.1], [0.0, 0.2, -0.2], [0.3, 0.0, -0.5], [-5.1, 10.3, 5.4], [-1.9, -0.4, -0.7], [-1.0, -0.3, 1.4]]}

O=C(CBr)OCC(F)F

Energy above the relaxed shape: 6.5 kcal/mol

{"atoms": ["O", "C", "C", "Br", "O", "C", "C", "F", "F", "H", "H", "H", "H", "H"],
 "positions": [[1.517, 0.12, 0.687], [0.369, -0.058, 0.995], [-0.09, -0.58, 2.327], [-0.605, 0.925, 3.436], [-0.676, 0.185, 0.188], [-0.352, 0.775, -1.07], [0.266, -0.287, -2.011], [0.389, 0.376, -3.224], [-0.727, -1.227, -2.235], [-0.964, -1.212, 2.229], [0.728, -1.083, 2.827], [0.381, 1.569, -0.941], [-1.283, 1.169, -1.464], [1.123, -0.709, -1.72]],
 "forces": [[1.2, -0.3, -1.0], [-2.4, 0.3, 1.0], [0.2, -0.1, 0.0], [0.1, -0.2, -0.2], [-0.9, 1.4, 2.9], [22.2, -15.0, -0.7], [-133.4, 67.0, -45.9], [13.0, -13.5, 18.0], [24.8, 2.9, 7.9], [0.2, 0.0, 0.0], [-0.2, 0.2, 0.0], [-1.0, 1.5, 1.6], [2.6, -5.6, -4.6], [73.6, -38.6, 21.1]]}

CC(=O)/C=C(/O)c1ccc(C)cc1

Energy above the relaxed shape: 14.0 kcal/mol

{"atoms": ["C", "C", "O", "C", "C", "O", "C", "C", "C", "C", "C", "C", "C", "H", "H", "H", "H", "H", "H", "H", "H", "H", "H", "H", "H"],
 "positions": [[-0.511, -4.253, -0.216], [-0.39, -2.815, -0.122], [-0.743, -2.144, 0.823], [0.227, -2.157, -1.378], [0.454, -0.873, -1.526], [0.91, -0.521, -2.812], [0.243, 0.248, -0.615], [0.801, 0.268, 0.644], [0.632, 1.355, 1.489], [-0.027, 2.468, 1.038], [-0.184, 3.668, 1.996], [-0.608, 2.476, -0.22], [-0.432, 1.397, -1.078], [-0.993, -4.62, 0.753], [-1.158, -4.57, -1.056], [0.474, -4.736, -0.364], [0.53, -2.878, -2.126], [1.148, 0.374, -2.78], [1.389, -0.553, 1.028], [1.107, 1.373, 2.476], [0.691, 3.962, 2.399], [-0.926, 3.406, 2.8], [-0.643, 4.496, 1.458], [-1.144, 3.35, -0.568], [-0.884, 1.408, -2.035]],
 "forces": [[-22.4, -61.0, 31.0], [22.5, 67.8, -42.0], [-5.5, -8.8, 9.6], [-16.2, -62.7, 48.9], [12.7, 26.3, -49.7], [-18.0, -42.0, 24.7], [-3.2, 16.0, -13.1], [8.3, -5.6, 23.8], [20.1, -8.5, 2.0], [-17.1, 38.5, 28.0], [-92.4, -39.6, -36.2], [6.6, 0.5, -12.3], [2.8, -9.5, 28.4], [17.9, 6.6, -31.0], [8.0, 7.0, 7.0], [-11.0, 6.1, 2.6], [-1.0, 8.3, -7.1], [13.2, 44.6, 0.0], [-3.1, -5.5, -6.4], [-5.8, -3.2, -9.2], [67.0, 20.2, 32.2], [19.8, 3.5, -13.3], [3.7, 2.2, -0.2], [-0.2, -0.3, 1.3], [-6.8, -1.1, -19.0]]}